## Geometry (computed, isolated molecules, Å, at the energy minimum)

21
C9H9BrO2
O 1.651 -0.446 2.114
O 1.058 -2.223 0.879
H 2.867 -0.720 3.694
Br -0.642 3.970 0.199
H -1.367 -0.206 -3.688
C -1.251 0.285 -1.603
H -0.450 -1.626 -1.009
C 1.003 -1.039 1.101
C -1.997 -0.239 -2.798
C 0.186 1.287 0.600
C 2.424 -1.339 2.923
H 0.736 1.671 1.444
H -1.872 2.326 -1.891
H 1.785 -2.101 3.359
H -2.885 0.358 -2.997
C -1.287 1.644 -1.290
C 0.216 -0.071 0.288
H 3.193 -1.818 2.324
H -2.302 -1.272 -2.645
C -0.496 -0.566 -0.801
C -0.572 2.125 -0.202

Structure: COC(=O)c1cc(C)cc(Br)c1